Enthalpies of homolysis (calculated, gas phase, 298.15 K, ±0.4 kcal/mol)

O=C(C=CCF)CBr:

| bond | radicals formed | enthalpy of homolysis (kcal/mol) |
| --- | --- | --- |
| C-C | O=[C]CBr + [CH]=CCF | 96.4 |
| C-C | [CH]=CC(=O)CBr + [CH2]F | 102.9 |
| C-F | [CH2]C=CC(=O)CBr + [F] (fluorine atom) | 93.9 |
| C-C | O=[C]C=CCF + [CH2]Br | 81.3 |
| C-Br | [CH2]C(=O)C=CCF + [Br] (bromine atom) | 62.0 |
| C-H | O=C([C]=CCF)CBr + [H] (hydrogen atom) | 110.5 |
| C-H | O=C(C=[C]CF)CBr + [H] (hydrogen atom) | 110.4 |
| C-H | O=C(C=C[CH]F)CBr + [H] (hydrogen atom) | 80.7 |
| C-H | O=C([CH]Br)C=CCF + [H] (hydrogen atom) | 93.3 |

CCC(C)=CCN:

| bond | radicals formed | enthalpy of homolysis (kcal/mol) |
| --- | --- | --- |
| C-C | [CH3] (methyl radical) + [CH2]C(C)=CCN | 75.1 |
| C-C | [CH2]C (ethyl radical) + C[C]=CCN | 96.4 |
| C-C | CC[C]=CCN + [CH3] (methyl radical) | 97.5 |
| C-C | [CH]=C(C)CC + [CH2]N | 92.3 |
| C-N | [CH2]C=C(C)CC + [NH2] (amino radical) | 69.2 |
| C-H | [CH2]CC(C)=CCN + [H] (hydrogen atom) | 101.3 |
| C-H | C[CH]C(C)=CCN + [H] (hydrogen atom) | 85.4 |
| C-H | [CH2]C(=CCN)CC + [H] (hydrogen atom) | 87.5 |
| C-H | CCC(C)=[C]CN + [H] (hydrogen atom) | 108.0 |
| C-H | CCC(C)=C[CH]N + [H] (hydrogen atom) | 78.0 |
| N-H | CCC(C)=CC[NH] + [H] (hydrogen atom) | 100.0 |